Bond dissociation enthalpies (calculated, isolated molecules, 298.15 K, some bonds left out, from a machine-learned potential, ±0.5 kcal/mol):

O=C(NCO)c1cccc(-c2ccccc2)c1

bond,radicals formed,bond dissociation enthalpy (kcal/mol)
C-N,O=[C]c1cccc(-c2ccccc2)c1 + [NH]CO,97.7
C-N,[NH]C(=O)c1cccc(-c2ccccc2)c1 + [CH2]O,96.9
C-O,[CH2]NC(=O)c1cccc(-c2ccccc2)c1 + hydroxyl radical ([OH]),92.8
C-C,O=[C]NCO + [c]1cccc(-c2ccccc2)c1,102.9
C-C,O=C(NCO)c1c[c]ccc1 + phenyl radical ([c]1ccccc1),118.3
N-H,O=C([N]CO)c1cccc(-c2ccccc2)c1 + hydrogen atom ([H]),107.4
C-H,O=C(N[CH]O)c1cccc(-c2ccccc2)c1 + hydrogen atom ([H]),92.6
O-H,[O]CNC(=O)c1cccc(-c2ccccc2)c1 + hydrogen atom ([H]),108.1
C-H,O=C(NCO)c1[c]ccc(-c2ccccc2)c1 + hydrogen atom ([H]),111.6
C-H,O=C(NCO)c1c[c]cc(-c2ccccc2)c1 + hydrogen atom ([H]),112.9
C-H,O=C(NCO)c1cc[c]c(-c2ccccc2)c1 + hydrogen atom ([H]),112.7
C-H,O=C(NCO)c1cccc(-c2[c]cccc2)c1 + hydrogen atom ([H]),112.4
C-H,O=C(NCO)c1cccc(-c2c[c]ccc2)c1 + hydrogen atom ([H]),112.7
C-H,O=C(NCO)c1cccc(-c2cc[c]cc2)c1 + hydrogen atom ([H]),113.0
C-H,O=C(NCO)c1[c]c(-c2ccccc2)ccc1 + hydrogen atom ([H]),111.1

C#Cc1cnccc1C

bond,radicals formed,bond dissociation enthalpy (kcal/mol)
C-C,[C]#C + Cc1[c]cncc1,140.7
C-C,C#Cc1[c]ccnc1 + methyl radical ([CH3]),105.7
C-H,[C]#Cc1cnccc1C + hydrogen atom ([H]),130.9
C-H,C#Cc1[c]nccc1C + hydrogen atom ([H]),108.2
C-H,C#Cc1cn[c]cc1C + hydrogen atom ([H]),107.6
C-H,C#Cc1cnc[c]c1C + hydrogen atom ([H]),113.3
C-H,C#Cc1cnccc1[CH2] + hydrogen atom ([H]),90.5

COc1cccc(NCCc2ccccc2)c1

bond,radicals formed,bond dissociation enthalpy (kcal/mol)
C-O,methyl radical ([CH3]) + [O]c1cccc(NCCc2ccccc2)c1,63.8
C-O,methoxy radical (C[O]) + [c]1cccc(NCCc2ccccc2)c1,101.8
C-N,COc1c[c]ccc1 + [NH]CCc1ccccc1,102.1
C-N,COc1cccc([NH])c1 + [CH2]Cc1ccccc1,74.9
C-C,[CH2]Nc1cccc(OC)c1 + benzyl radical ([CH2]c1ccccc1),70.4
C-C,[CH2]CNc1cccc(OC)c1 + phenyl radical ([c]1ccccc1),104.6
C-H,[CH2]Oc1cccc(NCCc2ccccc2)c1 + hydrogen atom ([H]),97.6
C-H,COc1[c]ccc(NCCc2ccccc2)c1 + hydrogen atom ([H]),113.6
C-H,COc1c[c]cc(NCCc2ccccc2)c1 + hydrogen atom ([H]),112.2
C-H,COc1cc[c]c(NCCc2ccccc2)c1 + hydrogen atom ([H]),113.5
N-H,COc1cccc([N]CCc2ccccc2)c1 + hydrogen atom ([H]),89.1
C-H,COc1cccc(N[CH]Cc2ccccc2)c1 + hydrogen atom ([H]),91.5
C-H,COc1cccc(NC[CH]c2ccccc2)c1 + hydrogen atom ([H]),90.5
C-H,COc1cccc(NCCc2[c]cccc2)c1 + hydrogen atom ([H]),112.4
C-H,COc1cccc(NCCc2c[c]ccc2)c1 + hydrogen atom ([H]),112.4
C-H,COc1cccc(NCCc2cc[c]cc2)c1 + hydrogen atom ([H]),112.8
C-H,COc1[c]c(NCCc2ccccc2)ccc1 + hydrogen atom ([H]),112.6

CC#CC[SiH3]

bond,radicals formed,bond dissociation enthalpy (kcal/mol)
C-C,methyl radical ([CH3]) + [C]#CC[SiH3],124.0
C-C,[C]#CC + [CH2][SiH3],122.8
C-Si,[CH2]C#CC + [SiH3],75.8
C-H,[CH2]C#CC[SiH3] + hydrogen atom ([H]),90.4
C-H,CC#C[CH][SiH3] + hydrogen atom ([H]),87.8
Si-H,CC#CC[SiH2] + hydrogen atom ([H]),92.6

C=CCSCS(C)(=O)=O

bond,radicals formed,bond dissociation enthalpy (kcal/mol)
C-C,vinyl radical ([CH]=C) + [CH2]SCS(C)(=O)=O,97.3
C-S,allyl radical ([CH2]C=C) + CS(=O)(=O)C[S],64.2
C-S,C=CC[S] + [CH2]S(C)(=O)=O,79.5
C-S,[CH2]SCC=C + C[S](=O)=O,66.4
C-S,C=CCSC[S](=O)=O + methyl radical ([CH3]),72.3
C-H,[CH]=CCSCS(C)(=O)=O + hydrogen atom ([H]),112.4
C-H,C=[C]CSCS(C)(=O)=O + hydrogen atom ([H]),109.4
C-H,C=C[CH]SCS(C)(=O)=O + hydrogen atom ([H]),85.2
C-H,C=CCS[CH]S(C)(=O)=O + hydrogen atom ([H]),95.0
C-H,[CH2]S(=O)(=O)CSCC=C + hydrogen atom ([H]),104.8

SC1CCN(Br)C1

bond,radicals formed,bond dissociation enthalpy (kcal/mol)
C-S,sulfanyl radical ([SH]) + BrN1C[CH]CC1,72.1
Br-N,SC1CC[N]C1 + bromine atom ([Br]),44.9
S-H,[S]C1CCN(Br)C1 + hydrogen atom ([H]),87.3
C-H,S[C]1CCN(Br)C1 + hydrogen atom ([H]),92.1
C-H,SC1[CH]CN(Br)C1 + hydrogen atom ([H]),96.5

CC(=O)C(C)CCC(=O)O

bond,radicals formed,bond dissociation enthalpy (kcal/mol)
C-C,methyl radical ([CH3]) + CC([C]=O)CCC(=O)O,84.4
C-C,acetyl radical (C[C]=O) + C[CH]CCC(=O)O,82.5
C-C,CC(=O)[CH]CCC(=O)O + methyl radical ([CH3]),80.9
C-C,C[CH]C(C)=O + [CH2]CC(=O)O,80.5
C-C,[CH2]C(C)C(C)=O + [CH2]C(=O)O,87.7
C-C,[CH2]CC(C)C(C)=O + O=[C]O,94.0
C-O,CC(=O)C(C)CC[C]=O + hydroxyl radical ([OH]),109.5
C-H,[CH2]C(=O)C(C)CCC(=O)O + hydrogen atom ([H]),96.0
C-H,C[C](CCC(=O)O)C(C)=O + hydrogen atom ([H]),88.3
C-H,[CH2]C(CCC(=O)O)C(C)=O + hydrogen atom ([H]),101.3
C-H,CC(=O)C(C)[CH]CC(=O)O + hydrogen atom ([H]),99.5
C-H,CC(=O)C(C)C[CH]C(=O)O + hydrogen atom ([H]),94.0
O-H,CC(=O)C(C)CCC([O])=O + hydrogen atom ([H]),109.4